Vibrations (calculated, isolated molecules, harmonic):

**COc1cccc(S)n1, C6H7NOS**

Vibrational wavenumbers, cm⁻¹: 106, 166, 178, 186, 223, 249, 324, 414, 449, 476, 610, 639, 686, 741, 803, 877, 888, 933, 998, 1000, 1070, 1099, 1163, 1184, 1185, 1226, 1291, 1342, 1447, 1457, 1495, 1507, 1511, 1619, 1637, 2723, 3055, 3133, 3170, 3196, 3213, 3229
Zero-point energy: 75.6 kcal/mol
Entropy at 298.15 K (vibrations below 60 cm^-1 counted as 60): 380.1 J/(mol K)
Rotational constants (GHz): 2.204, 1.088, 0.732

**CCC/C=C/C1CC1, C8H14**

Vibrational wavenumbers, cm⁻¹: 50, 73, 86, 130, 208, 245, 254, 370, 396, 417, 589, 747, 779, 806, 816, 849, 887, 910, 926, 990, 1018, 1033, 1049, 1072, 1080, 1120, 1125, 1138, 1168, 1204, 1231, 1255, 1294, 1323, 1335, 1348, 1394, 1412, 1416, 1471, 1486, 1501, 1507, 1515, 1516, 1721, 3014, 3030, 3034, 3054, 3075, 3108, 3114, 3124, 3140, 3145, 3150, 3156, 3234, 3247
Zero-point energy: 125.6 kcal/mol
Entropy at 298.15 K (vibrations below 60 cm^-1 counted as 60): 400.5 J/(mol K)
Rotational constants (GHz): 6.006, 0.730, 0.711

**CCC/C=C\C1CC1, C8H14**

Vibrational wavenumbers, cm⁻¹: 32, 57, 104, 178, 206, 259, 320, 330, 400, 543, 581, 748, 769, 785, 830, 857, 871, 915, 920, 954, 980, 993, 1051, 1075, 1078, 1097, 1111, 1129, 1200, 1204, 1222, 1258, 1291, 1295, 1343, 1364, 1375, 1417, 1462, 1474, 1495, 1497, 1508, 1512, 1514, 1713, 3030, 3033, 3038, 3070, 3084, 3107, 3117, 3126, 3144, 3148, 3151, 3190, 3230, 3244
Zero-point energy: 125.8 kcal/mol
Entropy at 298.15 K (vibrations below 60 cm^-1 counted as 60): 394.9 J/(mol K)
Rotational constants (GHz): 3.757, 1.076, 0.937

**CS(=O)(=O)[C@H]1CCCC[C@H]1C(=O)O[C@H]1C[C@H]2CN(CN)CO[C@H]21, C15H26N2O5S**

Vibrational wavenumbers, cm⁻¹: 16, 20, 29, 42, 54, 75, 86, 114, 123, 144, 161, 170, 185, 192, 199, 237, 256, 273, 276, 301, 316, 336, 354, 359, 371, 389, 407, 434, 467, 469, 484, 507, 544, 557, 587, 605, 657, 686, 706, 723, 781, 801, 809, 838, 846, 855, 865, 881, 893, 916, 918, 929, 946, 947, 970, 984, 987, 996, 1021, 1037, 1046, 1054, 1086, 1088, 1094, 1105, 1112, 1125, 1132, 1147, 1153, 1160, 1164, 1184, 1206, 1221, 1226, 1254, 1258, 1267, 1273, 1285, 1292, 1300, 1309, 1309, 1318, 1342, 1347, 1351, 1353, 1359, 1366, 1372, 1377, 1385, 1389, 1392, 1404, 1406, 1414, 1418, 1439, 1458, 1459, 1488, 1490, 1495, 1497, 1501, 1502, 1516, 1522, 1660, 1787, 2942, 2955, 3014, 3018, 3019, 3025, 3036, 3040, 3055, 3056, 3073, 3080, 3082, 3084, 3085, 3086, 3089, 3095, 3108, 3111, 3114, 3160, 3172, 3210, 3522, 3610
Zero-point energy: 263.9 kcal/mol
Entropy at 298.15 K (vibrations below 60 cm^-1 counted as 60): 654.1 J/(mol K)
Rotational constants (GHz): 0.395, 0.148, 0.141